Enthalpies of isomers (calculated, isolated molecules, 298.15 K)

C13H22N5O2P (±0.3 kcal/mol):

isomer: relative enthalpy (kcal/mol)
CP(C)N(C(=O)Nc1conn1)[C@@]12CCC[C@@H]1CC[C@@H]2N: 0.0
CP(C)N(C(=O)Nc1conn1)[C@@]12CCC[C@H]1CC[C@H]2N: 14.5
CP(C)N(C(=O)Nc1conn1)[C@@]12CCC[C@H]1CC[C@@H]2N: 17.7
CP(C)N(C(=O)Nc1conn1)[C@@]12CCC[C@@H]1CC[C@H]2N: 3.7

C15H27N2O2P (±0.3 kcal/mol):

CC(=O)N[C@@]12CCC[C@H](P(C)C)C[C@@H]1[C@H](C=O)NCC2: 0.0
CC(=O)N[C@@]12CCC[C@@H](P(C)C)C[C@H]1[C@@H](C=O)NCC2: 0.7
CC(=O)N[C@@]12CCC[C@H](P(C)C)C[C@H]1[C@@H](C=O)NCC2: 2.5
CC(=O)N[C@@]12CCC[C@@H](P(C)C)C[C@H]1[C@H](C=O)NCC2: 0.9

C9H10O3 (±0.2 kcal/mol):

C#CCCC(=O)/C=C/CC(=O)O: 0.0
C#CCCC(=O)/C=C\CC(=O)O: 0.6

C11H16N2O3S (±0.7 kcal/mol):

CCCNS(=O)(=O)c1cccc(NC(C)=O)c1: 4.3
CCc1cccc(S(=O)(=O)NCNC(C)=O)c1: 0.0

C14H18O3 (±0.3 kcal/mol):

CC(C)(C)/C(O)=C\C(=O)COc1ccccc1: 14.5
CC(C)(C)/C(O)=C/C(=O)COc1ccccc1: 0.0

C9H20BNO2 (±0.2 kcal/mol):

CC(C)[C@@H]1C[C@](C)(B(O)O)CCN1: 1.0
CC(C)[C@@H]1C[C@@](C)(B(O)O)CCN1: 0.0

C11H11NO2 (±0.2 kcal/mol):

COC(=O)[C@H]1[C@@H]2[C@@H](c3ccncc3)[C@H]12: 0.0
COC(=O)[C@@H]1[C@@H]2[C@@H](c3ccncc3)[C@H]12: 3.5
COC(=O)[C@@H]1[C@@H]2[C@H](c3ccncc3)[C@H]12: 4.4

C13H21N3O5 (±0.3 kcal/mol):

N[C@@H]1C[C@@H]2[C@H](C1)[C@@H]2O[C@@H]1NC[C@H](OC(=O)O)[C@@H]2NCO[C@@H]21: 2.5
N[C@@H]1C[C@@H]2[C@H](C1)[C@H]2O[C@@H]1NC[C@@H](OC(=O)O)[C@H]2NCO[C@H]21: 0.0